Conformers, computed (isolated molecules, atoms numbered as in the SMILES, hydrogens last, machine-learned potential, ±0.1 kcal/mol)

CN(C)[C@@H]1NC[C@H](S)C[C@@H](S(C)(=O)=O)[C@@]1(C)S

conformer: shape | ΔE (kcal/mol)
1: C1-N2-C4-N5 34°; C6-C7-S8-H29 -159°; C9-C10-S11-C12 59°; C10-C15-S17-H39 167° | 0.00
2: C1-N2-C4-N5 -88°; C6-C7-S8-H29 55°; C9-C10-S11-C12 56°; C10-C15-S17-H39 166° | 0.50
3: C1-N2-C4-N5 32°; C6-C7-S8-H29 -41°; C9-C10-S11-C12 -71°; C10-C15-S17-H39 -12° | 0.56
4: C1-N2-C4-N5 -74°; C6-C7-S8-H29 -43°; C9-C10-S11-C12 -48°; C10-C15-S17-H39 -60° | 1.67
5: C1-N2-C4-N5 35°; C6-C7-S8-H29 -50°; C9-C10-S11-C12 55°; C10-C15-S17-H39 164° | 2.00

C#CCC(=O)[C@@H](C)O

1: C2-C3-C4-O5 -145°; C3-C4-C6-C7 58°; C4-C6-O8-H16 -1°; hydrogen bond O8-H···O5 2.00 Å | 0.00
2: C2-C3-C4-O5 -18°; C3-C4-C6-C7 55°; C4-C6-O8-H16 5°; hydrogen bond O8-H···O5 2.00 Å | 1.36
3: C2-C3-C4-O5 124°; C3-C4-C6-C7 -138°; C4-C6-O8-H16 71° | 1.95
4: C2-C3-C4-O5 131°; C3-C4-C6-C7 -148°; C4-C6-O8-H16 75° | 1.97

NC(=O)[C@@H]1CN[C@@]2(NCN[C@H]3CCCC[C@@H]4CC[C@@H]43)NCOC[C@@H]12

1: H25-N1-C2-O3 3°; N1-C2-C4-C5 -127°; N6-C7-N8-C9 47°; C7-N8-C9-N10 77°; N8-C9-N10-C11 -176°; N6 on C7 equatorial; N8 on C7 axial; C4 on C24 axial; hydrogen bond N20-H···N10 2.19 Å | 0.00
2: H25-N1-C2-O3 0°; N1-C2-C4-C5 -148°; N6-C7-N8-C9 -59°; C7-N8-C9-N10 -92°; N8-C9-N10-C11 152° | 0.66
3: H25-N1-C2-O3 2°; N1-C2-C4-C5 -127°; N6-C7-N8-C9 -68°; C7-N8-C9-N10 54°; N8-C9-N10-C11 162°; N6 on C7 equatorial; N8 on C7 axial; C4 on C24 axial; hydrogen bond N6-H···N10 2.29 Å | 1.30
4: H25-N1-C2-O3 -170°; N1-C2-C4-C5 43°; N6-C7-N8-C9 73°; C7-N8-C9-N10 84°; N8-C9-N10-C11 165°; N6 on C7 equatorial; N8 on C7 axial; C4 on C24 axial | 2.49
5: H25-N1-C2-O3 168°; N1-C2-C4-C5 176°; N6-C7-N8-C9 49°; C7-N8-C9-N10 -82°; N8-C9-N10-C11 -164°; N6 on C7 axial; N8 on C7 equatorial; C4 on C24 equatorial; hydrogen bond N6-H···N10 2.14 Å; hydrogen bond N10-H···O3 2.27 Å | 3.01